# Computed effects of one substituent (gas phase, 298.15 K, machine-learned potential, ±0.03 eV)

## Deprotonation enthalpy

substituent,molecule,product,deprotonation enthalpy (eV)
acetamido,CCc1cccc(C(=O)CNC(C)=O)c1,CCc1cccc(C(=O)[CH-]NC(C)=O)c1,15.078
trifluoromethyl,CCc1cccc(C(=O)CC(F)(F)F)c1,CCc1cccc(C(=O)[CH-]C(F)(F)F)c1,14.958
hydroxymethyl,CCc1cccc(C(=O)CCO)c1,CCc1cccc(C(=O)[CH-]CO)c1,15.326
methoxy,CCc1cccc(C(=O)COC)c1,CCc1cccc(C(=O)[CH-]OC)c1,15.542
carbamoyl,CCc1cccc(C(=O)CC(N)=O)c1,CCc1cccc(C(=O)[CH-]C(N)=O)c1,14.619
aminomethyl,CCc1cccc(C(=O)CCN)c1,CCc1cccc(C(=O)[CH-]CN)c1,15.483
nitro,CCc1cccc(C(=O)C[N+](=O)[O-])c1,CCc1cccc(C(=O)[CH-][N+](=O)[O-])c1,14.413
benzyl,CCc1cccc(C(=O)CCc2ccccc2)c1,CCc1cccc(C(=O)[CH-]Cc2ccccc2)c1,15.434

## Hydrolysis of the C(=O)-N bond with O

substituent,molecule,product,reaction enthalpy (eV)
methoxy,COCN(C)C(=O)CC(F)(F)F,CNCOC + O=C(O)CC(F)(F)F,0.241
methylsulfonyl,CN(CS(C)(=O)=O)C(=O)CC(F)(F)F,CNCS(C)(=O)=O + O=C(O)CC(F)(F)F,0.270
hydroxy,CN(CO)C(=O)CC(F)(F)F,CNCO + O=C(O)CC(F)(F)F,0.283
cyclopropyl,CN(CC1CC1)C(=O)CC(F)(F)F,CNCC1CC1 + O=C(O)CC(F)(F)F,0.289
methoxycarbonyl,COC(=O)CN(C)C(=O)CC(F)(F)F,CNCC(=O)OC + O=C(O)CC(F)(F)F,0.266
cyano,CN(CC#N)C(=O)CC(F)(F)F,CNCC#N + O=C(O)CC(F)(F)F,0.150
nitro,CN(C[N+](=O)[O-])C(=O)CC(F)(F)F,CNC[N+](=O)[O-] + O=C(O)CC(F)(F)F,0.090
formyl,CN(CC=O)C(=O)CC(F)(F)F,CNCC=O + O=C(O)CC(F)(F)F,0.272

## Proton affinity

substituent,molecule,product,proton affinity (eV)
tert-butyl,CNC(=O)c1cccc(C(C)(C)C)c1,CNC(=[OH+])c1cccc(C(C)(C)C)c1,9.561
cyano,CNC(=O)c1cccc(C#N)c1,CNC(=[OH+])c1cccc(C#N)c1,9.062
amino,CNC(=O)c1cccc(N)c1,CNC(=[OH+])c1cccc(N)c1,9.575
mercapto,CNC(=O)c1cccc(S)c1,CNC(=[OH+])c1cccc(S)c1,9.398
hydroxy,CNC(=O)c1cccc(O)c1,CNC(=[OH+])c1cccc(O)c1,9.449
aminomethyl,CNC(=O)c1cccc(CN)c1,CNC(=[OH+])c1cccc(CN)c1,9.608
methylsulfonyl,CNC(=O)c1cccc(S(C)(=O)=O)c1,CNC(=[OH+])c1cccc(S(C)(=O)=O)c1,9.160
isopropyl,CNC(=O)c1cccc(C(C)C)c1,CNC(=[OH+])c1cccc(C(C)C)c1,9.539